Calculated reaction enthalpies from bond strengths (isolated molecules, 298.15 K, bond dissociation enthalpies in kcal/mol, machine-learned potential, ±0.5 kcal/mol)

CCP(C)c1ccc(O)cc1S + hydrogen, [H][H] -> CP(C)c1ccc(O)cc1S + methane, C
Broken: C-C in CCP(C)c1ccc(O)cc1S 85.0, H-H in hydrogen, [H][H] 104.1
Formed: C-H in CP(C)c1ccc(O)cc1S 97.7, C-H in methane, C 104.7
ΔH = 189.1 - 202.4 = -13.3 kcal/mol